Computed geometry (isolated molecules, Å, at the energy minimum)

11
C4H4N2O
H 0.732 -2.442 -0.652
C -0.538 1.357 -0.593
N -0.691 -1.061 -0.196
H -2.006 0.350 0.574
C 0.508 -1.483 -0.203
O 0.161 1.198 -1.557
C 1.621 -0.767 0.390
N 2.478 -0.182 0.904
C -0.943 0.247 0.360
H -0.396 0.430 1.294
H -0.926 2.352 -0.320

Structure: N#C/C=N\CC=O

10
C3H4N2O
C -0.558 -0.924 0.643
N 2.323 2.747 -0.422
O -1.197 -1.032 -0.611
C 1.556 1.882 -0.370
N 0.412 0.131 0.675
H -1.277 -0.709 1.437
H -1.860 -1.722 -0.558
H -0.025 -1.844 0.897
C 0.583 0.816 -0.381
H 0.042 0.656 -1.308

Structure: N#C/C=N/CO

13
C4H3F3N2O
N 2.661 0.656 2.097
N -0.592 0.516 0.920
F -1.099 0.711 -1.913
C 1.542 0.911 1.945
F -1.921 -1.160 -2.602
H 0.279 -1.377 0.893
H 0.915 -0.258 -0.334
C -0.932 -0.612 -1.928
F 0.209 -0.844 -2.587
C 0.136 1.182 1.721
O -0.918 -1.148 -0.695
C 0.019 -0.578 0.202
H -0.299 1.999 2.281

Structure: N#C/C=N\COC(F)(F)F

10
C3H4N2S
S 0.018 -0.136 2.212
H 0.780 1.654 0.803
C -1.173 -0.550 -1.417
H 1.328 -0.231 2.469
N 0.919 -0.077 -0.312
N -2.318 -0.461 -1.566
H -0.809 1.007 0.335
C 0.262 -0.660 -1.232
H 0.785 -1.293 -1.936
C 0.206 0.747 0.644

Structure: N#C/C=N\CS

19
C9H8N2
C -0.951 -1.605 -3.663
C -0.087 -0.102 0.586
N -0.693 -1.840 -4.766
C -1.003 -1.130 -0.024
C -0.601 1.091 1.083
H 1.689 -1.259 0.265
H 2.263 2.530 2.182
H -2.032 -0.754 -0.038
H -0.171 2.959 2.047
C -1.340 -1.286 -2.311
C 0.241 2.037 1.662
N -0.534 -1.495 -1.354
C 1.606 1.796 1.737
C 2.127 0.606 1.235
H -1.665 1.282 1.021
H 3.189 0.416 1.289
C 1.286 -0.338 0.664
H -2.340 -0.866 -2.188
H -0.983 -2.043 0.575

Structure: N#C/C=N/Cc1ccccc1

19
C9H8N2
C -0.343 0.320 -2.568
C 0.342 -1.086 3.078
H 1.607 0.633 0.750
C 1.044 0.434 -2.587
C -1.061 0.404 1.159
H -0.892 0.234 -3.495
H -0.439 0.843 1.943
N -1.443 -0.974 1.457
H -1.985 0.976 1.085
H -1.042 -2.650 2.538
C 1.061 0.545 -0.180
C -0.781 -1.620 2.328
N 1.246 -0.670 3.670
C 1.745 0.547 -1.392
C -1.025 0.321 -1.358
H 2.822 0.639 -1.401
C -0.327 0.437 -0.157
H 1.574 0.438 -3.528
H -2.103 0.230 -1.341

Structure: N#C/C=N\Cc1ccccc1